Computed positions (bohr), relaxed positions (bohr), forces (hartree/bohr, ±0.00018) and work on the way back, half of force times distance (hartree), distorted molecules. Atoms in the order of the SMILES, hydrogens last

# C=C(C)C1=C[C@@H](CCO)C1

C1: at (-0.523, -4.357, 3.572); relaxed (-0.366, -4.484, 3.516); force (-0.0008, -0.0152, -0.0158); work (0.0013)
C2: at (-0.401, -3.732, 1.095); relaxed (-0.479, -3.793, 1.081); force (-0.0215, 0.0019, -0.0150); work (0.0009)
C3: at (-1.748, -5.281, -1.040); relaxed (-1.763, -5.360, -0.902); force (-0.0099, -0.0122, 0.1535); work (0.0111)
C4: at (0.695, -1.366, 0.167); relaxed (0.676, -1.443, 0.260); force (-0.0019, -0.0713, 0.1423); work (0.0094)
C5: at (0.993, -0.224, -1.856); relaxed (0.896, -0.267, -1.992); force (-0.0378, -0.0239, -0.1987); work (0.0159)
C6: at (2.368, 1.882, -1.307); relaxed (2.391, 1.943, -0.936); force (0.1071, 0.0202, 0.1159); work (0.0233)
C7: at (1.335, 4.306, -1.122); relaxed (1.269, 4.588, -1.119); force (-0.0229, 0.1518, -0.0663); work (0.0221)
C8: at (-1.476, 4.797, -0.498); relaxed (-1.502, 4.798, -0.386); force (0.0744, -0.0855, 0.0568); work (0.0022)
O9: at (-3.044, 3.695, -2.109); relaxed (-3.156, 3.687, -2.185); force (-0.0448, -0.0688, -0.0412); work (0.0043)
C10: at (2.180, 0.596, 1.550); relaxed (2.164, 0.557, 1.672); force (-0.0041, 0.0259, 0.0636); work (0.0034)
H11: at (-1.405, -6.143, 4.159); relaxed (-1.211, -6.225, 4.167); force (0.0025, 0.0093, -0.0057); work (-0.0002)
H12: at (0.345, -3.325, 5.083); relaxed (0.575, -3.308, 4.897); force (0.0037, 0.0093, 0.0001); work (0.0005)
H13: at (-0.440, -5.753, -2.219); relaxed (-0.430, -5.899, -2.377); force (0.0723, -0.0312, -0.0823); work (0.0091)
H14: at (-3.184, -4.237, -1.682); relaxed (-3.277, -4.291, -1.809); force (-0.0538, 0.0372, -0.0335); work (0.0036)
H15: at (-2.471, -6.932, 0.040); relaxed (-2.570, -7.065, -0.090); force (0.0005, 0.0051, -0.0183); work (0.0008)
H16: at (0.477, -0.649, -3.786); relaxed (0.284, -0.737, -3.886); force (-0.0100, -0.0101, -0.0051); work (0.0017)
H17: at (4.503, 2.039, -1.434); relaxed (4.339, 1.990, -1.615); force (-0.0244, -0.0098, -0.0216); work (0.0042)
H18: at (1.496, 5.359, -3.182); relaxed (1.468, 5.287, -3.051); force (-0.0014, -0.0239, 0.0395); work (0.0035)
H19: at (2.462, 5.697, 0.049); relaxed (2.367, 5.849, 0.099); force (-0.0068, -0.0221, -0.0068); work (-0.0015)
H20: at (-1.644, 4.050, 1.449); relaxed (-1.832, 3.990, 1.488); force (-0.0099, 0.0003, -0.0009); work (0.0009)
H21: at (-1.943, 6.588, -0.352); relaxed (-2.035, 6.783, -0.299); force (-0.0118, 0.0939, 0.0003); work (0.0097)
H22: at (-2.846, 1.825, -1.916); relaxed (-2.896, 1.894, -2.109); force (-0.0063, 0.0354, -0.0069); work (0.0020)
H23: at (0.954, 1.744, 3.062); relaxed (1.130, 1.590, 3.122); force (0.0272, -0.0214, -0.0337); work (0.0030)
H24: at (3.966, 0.018, 2.609); relaxed (3.958, -0.089, 2.454); force (-0.0196, 0.0052, -0.0202); work (0.0014)

Sum of the work: 0.1327 hartree. Energy above the relaxed shape: 0.1283 hartree

# O=C(O)CC1=CC1

O1: at (3.476, 2.272, -0.162); relaxed (3.476, 2.272, -0.162); force (0.0000, 0.0002, 0.0001); work (0.0000)
C2: at (2.317, 1.318, -1.860); relaxed (2.317, 1.318, -1.860); force (-0.0002, -0.0001, -0.0001); work (0.0000)
O3: at (3.026, 1.509, -4.305); relaxed (3.026, 1.509, -4.305); force (-0.0004, -0.0002, 0.0001); work (0.0000)
C4: at (-0.066, -0.224, -1.631); relaxed (-0.066, -0.224, -1.631); force (-0.0006, 0.0012, -0.0003); work (0.0000)
C5: at (-0.944, -0.509, 0.991); relaxed (-0.944, -0.509, 0.991); force (-0.0115, -0.0186, 0.0138); work (0.0000)
C6: at (-0.704, -0.082, 3.382); relaxed (-0.704, -0.082, 3.382); force (-0.0132, -0.0203, -0.0046); work (0.0000)
C7: at (-2.955, -1.904, 2.674); relaxed (-2.958, -1.662, 2.632); force (-0.0034, 0.1839, -0.0323); work (0.0229)
H8: at (4.547, 2.515, -4.317); relaxed (4.547, 2.515, -4.317); force (0.0005, 0.0002, -0.0001); work (0.0000)
H9: at (0.272, -2.067, -2.492); relaxed (0.272, -2.067, -2.492); force (0.0000, 0.0001, 0.0003); work (0.0000)
H10: at (-1.520, 0.668, -2.794); relaxed (-1.520, 0.668, -2.794); force (0.0002, -0.0001, -0.0002); work (0.0000)
H11: at (0.320, 0.769, 4.909); relaxed (0.320, 0.769, 4.909); force (-0.0004, 0.0008, 0.0001); work (0.0000)
H12: at (-2.933, -3.684, 2.985); relaxed (-2.933, -3.684, 2.985); force (0.0054, -0.1191, 0.0206); work (0.0000)
H13: at (-4.832, -0.824, 2.665); relaxed (-4.832, -0.824, 2.665); force (0.0238, -0.0280, 0.0026); work (0.0000)

Sum of the work: 0.0229 hartree. Energy above the relaxed shape: 0.0210 hartree

# COCOC(=O)/C=C/OC(C)=O

C1: at (-3.988, -5.506, 2.831); relaxed (-4.018, -5.478, 2.802); force (-0.0393, -0.0507, -0.0097); work (0.0000)
O2: at (-4.399, -5.309, 0.197); relaxed (-4.332, -5.288, 0.142); force (0.0241, 0.0075, -0.0030); work (0.0010)
C3: at (-2.067, -5.096, -1.031); relaxed (-2.093, -5.218, -1.180); force (-0.0093, -0.0875, -0.0427); work (0.0086)
O4: at (-0.866, -2.832, -0.854); relaxed (-0.855, -2.815, -0.940); force (0.0167, 0.0347, 0.0169); work (-0.0003)
C5: at (1.110, -2.628, 0.766); relaxed (1.088, -2.664, 0.711); force (0.0280, -0.0963, 0.0398); work (0.0003)
O6: at (1.930, -4.584, 2.018); relaxed (1.837, -4.410, 1.973); force (-0.0315, 0.0951, -0.0496); work (0.0109)
C7: at (2.226, -0.114, 0.763); relaxed (2.208, -0.128, 0.813); force (0.0546, -0.1094, 0.0869); work (0.0024)
C8: at (1.367, 1.667, -0.449); relaxed (1.333, 1.786, -0.567); force (-0.0590, 0.1511, -0.1134); work (0.0167)
O9: at (2.612, 4.080, -0.344); relaxed (2.457, 4.103, -0.365); force (-0.0241, -0.0149, -0.0022); work (0.0017)
C10: at (1.513, 6.057, -1.832); relaxed (1.526, 5.994, -1.884); force (-0.0280, -0.0989, -0.0143); work (0.0033)
C11: at (2.872, 8.284, -1.385); relaxed (2.918, 8.398, -1.380); force (0.0355, 0.0972, 0.0083); work (0.0064)
O12: at (-0.157, 5.517, -3.292); relaxed (-0.158, 5.684, -3.360); force (0.0113, 0.0228, 0.0123); work (0.0015)
H13: at (-2.827, -7.172, 3.307); relaxed (-2.759, -7.037, 3.284); force (0.0002, 0.0112, -0.0020); work (0.0008)
H14: at (-3.325, -3.829, 3.515); relaxed (-3.252, -3.734, 3.586); force (0.0257, 0.0416, 0.0230); work (0.0037)
H15: at (-5.876, -5.802, 3.606); relaxed (-5.884, -5.814, 3.584); force (0.0025, -0.0005, 0.0031); work (0.0000)
H16: at (-2.517, -5.411, -3.085); relaxed (-2.566, -5.377, -3.167); force (0.0031, 0.0099, 0.0194); work (-0.0007)
H17: at (-0.746, -6.789, -0.514); relaxed (-0.783, -6.685, -0.570); force (-0.0211, 0.0352, -0.0006); work (0.0022)
H18: at (3.822, 0.234, 1.948); relaxed (3.785, 0.104, 2.086); force (0.0079, -0.0066, 0.0081); work (0.0008)
H19: at (-0.194, 1.611, -1.875); relaxed (-0.235, 1.660, -1.863); force (0.0152, 0.0014, 0.0208); work (-0.0002)
H20: at (2.586, 8.987, 0.626); relaxed (2.579, 8.983, 0.563); force (0.0030, -0.0123, -0.0236); work (0.0008)
H21: at (2.189, 9.937, -2.687); relaxed (2.267, 9.845, -2.675); force (0.0159, -0.0355, 0.0226); work (0.0024)
H22: at (4.997, 7.948, -1.576); relaxed (4.938, 8.091, -1.594); force (-0.0315, 0.0049, 0.0000); work (0.0013)

Sum of the work: 0.0636 hartree. Energy above the relaxed shape: 0.0634 hartree